Electron affinities of radicals, calculated (gas phase, 298.15 K, machine-learned potential, ±2 kJ/mol)

radical: anion, electron affinity (kJ/mol)
CC(C)(C)[C](N)C(=O)NCS(C)(=O)=O: CC(C)(C)[C-](N)C(=O)NCS(C)(=O)=O, 151
CC(C)(C)C(N)C(=O)N[CH]S(C)(=O)=O: CC(C)(C)C(N)C(=O)N[CH-]S(C)(=O)=O, 202
CC(C)(C)C([NH])C(=O)NCS(C)(=O)=O: CC(C)(C)C([NH-])C(=O)NCS(C)(=O)=O, 204
[CH2]S(=O)(=O)CNC(=O)C(N)C(C)(C)C: [CH2-]S(=O)(=O)CNC(=O)C(N)C(C)(C)C, 248
CC(C)(C)C(N)C(=O)[N]CS(C)(=O)=O: CC(C)(C)C(N)C(=O)[N-]CS(C)(=O)=O, 361